**Calculated geometry (isolated molecules, Å, at the energy minimum)**

32
C10H18N2O2
C 0.75 -1.16 2.14
O 0.25 1.96 -3.60
H 2.59 -1.40 3.27
H -1.68 1.11 -0.09
C 0.21 0.76 -1.16
N -0.72 0.77 2.47
C -0.00 0.89 1.21
H -2.93 -1.86 -2.70
C 2.27 -1.08 2.27
H 0.96 1.46 -1.53
C 0.21 -0.56 0.85
C 0.03 -0.29 3.21
H -0.67 -0.87 3.81
H 2.62 -0.06 2.12
H 1.98 -0.26 -0.37
H 0.12 2.23 -4.51
H -0.73 1.63 3.00
H 0.77 0.14 3.89
O -1.48 -0.64 -2.05
H 0.45 -2.21 2.25
H -1.78 -1.37 -3.97
C -2.35 -1.04 -3.10
C 0.91 -0.47 -0.49
C -0.64 1.44 -0.04
H -2.99 -0.22 -3.40
H 0.99 1.36 1.34
C -0.64 0.38 -2.32
H -0.62 2.53 -0.13
H -0.79 -0.97 0.68
N -0.67 0.90 -3.49
H 0.82 -1.37 -1.10
H 2.76 -1.72 1.54

Structure: CO/C(=N/O)[C@@H]1C[C@H]2[C@@H](C)CN[C@@H]2C1

32
C10H18N2O2
C 2.27 2.20 -0.43
C -0.16 -1.54 0.16
H -4.04 0.01 -1.15
H 2.19 1.45 1.60
C 1.49 1.86 0.87
H 1.82 3.06 -0.92
C -3.64 -0.98 -0.93
H -1.82 -4.80 0.03
N 2.15 1.01 -1.33
H 3.06 0.75 -1.69
H 0.06 3.46 0.75
C -1.58 -1.85 -0.21
H 3.31 2.45 -0.22
H -1.02 -0.08 1.59
O -2.29 -0.75 -0.53
H 0.24 2.78 2.37
H 0.59 -0.66 2.02
H 2.30 -0.52 0.14
O -1.25 -4.03 0.09
H -4.20 -1.45 -0.14
H -3.67 -1.61 -1.82
C 0.60 0.74 0.36
H 0.26 -2.44 0.59
N -2.15 -2.99 -0.26
C -0.05 -0.36 1.19
H 1.18 -1.96 -1.53
H -0.15 1.17 -0.30
C 0.66 -1.11 -1.10
C 0.78 3.06 1.46
H 1.48 3.85 1.72
H 0.01 -0.67 -1.85
C 1.56 -0.04 -0.52

Structure: CO/C(=N/O)[C@@H]1C[C@H]2[C@H](C)CN[C@@H]2C1

41
C11H23N3O4
H 0.23 -2.22 3.08
C -1.60 -1.22 -1.30
H 1.71 -1.55 0.14
H -1.05 3.79 -0.18
C -1.91 -0.60 0.08
H -0.70 -1.82 -1.26
H 2.57 0.83 1.10
H -0.53 1.97 1.78
H 2.20 1.00 -3.11
H -2.15 0.71 -2.21
H -2.12 1.74 2.03
C -0.15 -2.92 2.34
H 0.98 1.67 -1.35
H 0.64 -3.60 2.02
H -2.40 -1.76 -1.79
H 1.94 2.43 0.73
O 0.25 0.47 0.16
C 2.39 -1.28 -0.66
H -0.97 -3.48 2.77
H 2.52 -2.15 -1.30
H -3.44 -0.29 3.35
C 2.68 0.21 -2.52
H 3.65 0.59 -2.17
N 1.79 -0.21 -1.45
H 2.87 -0.64 -3.18
C -1.62 1.99 0.09
O -3.07 -0.20 2.47
H 3.36 -1.01 -0.24
C 1.32 0.91 -0.65
H 3.26 1.77 -0.23
H -2.96 -0.31 0.15
C -1.07 0.64 -0.34
N -1.45 2.28 1.49
O -0.94 2.97 -0.67
H -0.44 0.32 -2.48
C 2.34 1.52 0.29
N -2.05 -1.19 2.49
H -2.69 2.01 -0.13
O -0.56 -2.24 1.16
C -1.28 0.20 -1.81
C -1.54 -1.33 1.32

Structure: CO/C(=N/O)[C@@H]1CC[C@@]1(O[C@@H](C)N(C)C)[C@@H](N)O

41
C11H23N3O4
H -4.48 0.51 -0.18
H 0.13 0.71 1.34
C 4.61 0.37 1.09
C -1.49 -1.01 0.02
H 2.35 0.65 -3.01
C -1.77 -2.41 -0.51
O 1.30 -1.87 0.93
H -3.91 -0.06 2.14
H 2.58 1.76 -1.65
C 0.45 1.41 -2.07
C 1.94 1.00 -2.07
H 1.44 -1.06 -1.49
H 5.41 1.07 0.86
H -2.35 -2.99 0.20
H -4.26 -1.21 -0.58
O -1.17 2.08 0.50
C 0.21 0.57 -0.80
C -3.75 -0.24 -0.49
H -0.81 -1.08 0.86
H -3.53 -1.75 1.75
H 1.42 -2.51 1.64
H 5.00 -0.65 1.15
O -0.89 -0.29 -1.04
H -0.11 0.97 -2.90
C -3.12 -0.73 1.78
C 1.62 -0.09 -1.03
H 4.13 0.62 2.02
C 2.59 -0.28 0.09
N -2.66 -0.27 0.48
N 1.16 2.31 0.61
H 1.04 3.05 -0.07
H -1.87 1.39 0.50
N 2.51 -1.12 1.05
H -3.35 0.04 -1.46
O 3.69 0.48 0.01
H -2.31 -2.35 -1.45
H -0.82 -2.92 -0.69
H 1.11 2.75 1.52
H 0.21 2.47 -2.01
H -2.30 -0.70 2.49
C 0.06 1.39 0.48

Structure: CO/C(=N/O)[C@@H]1CC[C@]1(O[C@H](C)N(C)C)[C@@H](N)O

27
C9H6Cl2F3N3O4
C 0.34 -0.08 1.13
Cl 3.22 0.04 3.88
C 1.79 -0.33 3.04
O -1.14 1.03 -2.75
C 1.56 0.19 1.76
C -0.05 0.56 -0.19
H -2.78 1.80 -3.76
N -1.14 -0.07 -0.74
O -3.41 -1.05 -1.14
N -0.58 -0.88 1.68
Cl 0.99 -1.81 5.17
H -1.12 -2.04 3.30
H -2.00 0.41 -4.54
H -1.60 -0.75 -0.15
O 0.54 1.51 -0.65
H -4.24 -1.39 -1.49
N -2.95 -0.24 -2.22
C 0.81 -1.14 3.61
C -1.80 0.23 -1.92
F 4.08 1.37 -0.23
C -1.83 1.32 -3.97
F 2.75 -0.28 -0.63
C 3.37 0.42 0.32
H -1.16 1.99 -4.51
C -0.35 -1.40 2.88
F 4.20 -0.43 0.93
O 2.51 1.00 1.20

Structure: CO/C(=N/O)NC(=O)c1ncc(Cl)c(Cl)c1OC(F)(F)F